Reaction enthalpies from bond strengths (calculated, isolated molecules, 298.15 K, bond dissociation enthalpies in kJ/mol, ±2 kJ/mol)

O=C(Br)Cc1ccc(Cl)cc1 + chloromethane, CCl → methane, C + O=C(Br)C(Cl)c1ccc(Cl)cc1: ΔH -2.6 kJ/mol
  broken: H-C in O=C(Br)Cc1ccc(Cl)cc1 347.6, C-Cl in chloromethane, CCl 349.7
  formed: H-C in methane, C 438.0, C-Cl in O=C(Br)C(Cl)c1ccc(Cl)cc1 261.9